One bond to hydrogen stretched or pressed, calculated positions (Å) and forces (eV/Å, ±0.009). Atoms in the order of the SMILES, hydrogens last

| molecule | bond | relaxed length (Å) | length (Å) | force on H, away from its neighbour (eV/Å) | energy above the relaxed shape (eV) |
| --- | --- | --- | --- | --- | --- |
| CO/C(=C\C(F)F)C1CC1 | C10–H20 | 1.078 | 0.949 | 6.677 | 0.379 |
| C=CCCOC(=O)/C=C\Cc1ccccc1 | C8–H24 | 1.081 | 1.189 | -2.802 | 0.168 |
| C=C(C)c1cc(C(F)F)no1 | C3–H14 | 1.090 | 1.416 | -4.434 | 0.980 |
| O=C(/C=C(/O)[C@@H]1CO1)CC1CC1 | C6–H15 | 1.077 | 1.401 | -4.827 | 1.054 |
| OCCc1ccc(-c2cccs2)o1 | C9–H21 | 1.079 | 1.187 | -2.851 | 0.170 |
| CO/C(CCCl)=N/CC(C)(C)C | C10–H22 | 1.092 | 1.201 | -2.613 | 0.159 |

# CO/C(=C\C(F)F)C1CC1

C1: at (-0.150, 1.211, 1.985); force (-0.001, -0.013, -0.017)
O2: at (-0.884, 0.195, 1.312); force (0.002, 0.018, 0.013)
C3: at (-0.486, -0.130, 0.047); force (0.003, 0.011, 0.006)
C4: at (-0.664, -1.386, -0.376); force (0.000, 0.003, -0.015)
C5: at (-1.158, -2.469, 0.503); force (0.001, -0.009, 0.007)
F6: at (-0.334, -3.555, 0.411); force (0.007, 0.000, 0.001)
F7: at (-2.388, -2.900, 0.092); force (-0.015, -0.005, -0.003)
C8: at (0.053, 0.962, -0.794); force (0.044, -0.029, 0.047)
C9: at (1.542, 1.232, -0.806); force (-0.031, -0.070, 0.031)
C10: at (0.865, 0.667, -2.018); force (0.865, -3.938, 5.074)
H11: at (-0.609, 1.302, 2.964); force (0.003, 0.000, 0.002)
H12: at (0.897, 0.926, 2.096); force (0.000, 0.001, 0.005)
H13: at (-0.209, 2.166, 1.466); force (-0.006, -0.002, 0.002)
H14: at (-0.475, -1.646, -1.405); force (0.005, 0.000, 0.005)
H15: at (-1.233, -2.186, 1.548); force (-0.002, 0.004, 0.001)
H16: at (-0.580, 1.839, -0.841); force (0.001, -0.006, -0.012)
H17: at (1.867, 2.261, -0.825); force (0.000, 0.021, -0.010)
H18: at (2.162, 0.560, -0.233); force (0.006, 0.001, 0.016)
H19: at (1.062, -0.366, -2.259); force (0.008, -0.028, 0.088)
H20: at (0.739, 1.238, -2.766); force (-0.890, 4.041, -5.241)

# C=CCCOC(=O)/C=C\Cc1ccccc1

C1: at (0.190, -5.170, -2.205); force (0.003, -0.008, -0.015)
C2: at (0.530, -4.169, -3.015); force (0.005, 0.023, 0.002)
C3: at (0.095, -2.749, -2.822); force (-0.003, -0.025, -0.026)
C4: at (1.281, -1.880, -2.440); force (0.003, 0.016, 0.012)
O5: at (0.927, -0.488, -2.416); force (0.006, -0.024, 0.001)
C6: at (0.310, -0.063, -1.297); force (0.079, 0.042, -0.151)
O7: at (0.066, -0.785, -0.359); force (-0.020, 0.007, 0.043)
C8: at (0.018, 1.381, -1.405); force (1.129, 1.219, -2.005)
C9: at (-0.766, 2.073, -0.570); force (0.019, 0.130, -0.065)
C10: at (-1.514, 1.568, 0.628); force (0.000, -0.021, 0.024)
C11: at (-0.829, 2.015, 1.899); force (0.014, -0.049, -0.037)
C12: at (-1.218, 3.181, 2.554); force (-0.031, 0.028, 0.003)
C13: at (-0.562, 3.599, 3.708); force (0.025, 0.006, 0.027)
C14: at (0.494, 2.852, 4.218); force (-0.025, 0.014, -0.013)
C15: at (0.888, 1.686, 3.568); force (0.011, -0.032, -0.018)
C16: at (0.234, 1.271, 2.414); force (0.004, 0.018, 0.022)
H17: at (0.544, -6.176, -2.376); force (-0.003, -0.008, 0.001)
H18: at (-0.454, -5.005, -1.352); force (-0.006, 0.003, 0.009)
H19: at (1.181, -4.368, -3.860); force (-0.002, -0.003, 0.008)
H20: at (-0.336, -2.357, -3.745); force (0.004, 0.004, 0.005)
H21: at (-0.661, -2.689, -2.040); force (-0.006, 0.000, 0.012)
H22: at (1.669, -2.170, -1.465); force (-0.001, 0.004, -0.004)
H23: at (2.072, -1.948, -3.183); force (-0.003, -0.002, 0.000)
H24: at (0.535, 1.933, -2.322); force (-1.210, -1.313, 2.160)
H25: at (-0.865, 3.136, -0.764); force (0.003, -0.037, 0.010)
H26: at (-2.523, 1.983, 0.603); force (0.003, 0.006, -0.008)
H27: at (-1.582, 0.485, 0.605); force (0.001, -0.005, 0.006)
H28: at (-2.046, 3.761, 2.165); force (0.010, -0.006, 0.005)
H29: at (-0.877, 4.504, 4.209); force (-0.002, -0.004, -0.003)
H30: at (1.002, 3.172, 5.116); force (0.003, 0.005, 0.004)
H31: at (1.705, 1.097, 3.963); force (-0.012, 0.011, -0.006)
H32: at (0.536, 0.365, 1.905); force (0.001, 0.000, -0.001)

# C=C(C)c1cc(C(F)F)no1

C1: at (2.111, 0.950, 1.677); force (0.041, 0.002, 0.097)
C2: at (0.973, 0.295, 1.422); force (-0.382, 0.032, 0.030)
C3: at (0.190, -0.436, 2.472); force (-3.187, 1.415, 0.166)
C4: at (0.418, 0.250, 0.076); force (-0.034, -0.013, -0.040)
C5: at (-0.701, -0.341, -0.424); force (0.003, -0.004, 0.017)
C6: at (-0.659, -0.007, -1.799); force (0.030, 0.007, -0.018)
C7: at (-1.613, -0.369, -2.883); force (-0.008, -0.018, -0.003)
F8: at (-2.852, 0.096, -2.584); force (0.005, 0.000, -0.001)
F9: at (-1.713, -1.719, -2.978); force (0.003, 0.020, 0.000)
N10: at (0.386, 0.718, -2.104); force (-0.020, 0.000, -0.001)
O11: at (1.076, 0.888, -0.918); force (0.008, -0.018, 0.030)
H12: at (2.516, 0.972, 2.679); force (-0.015, 0.024, 0.001)
H13: at (2.652, 1.465, 0.898); force (0.007, -0.026, -0.019)
H14: at (-1.122, 0.087, 2.579); force (4.101, -1.656, -0.321)
H15: at (0.677, -0.347, 3.439); force (-0.240, 0.131, 0.061)
H16: at (0.103, -1.493, 2.224); force (-0.318, 0.091, 0.000)
H17: at (-1.438, -0.922, 0.097); force (0.006, 0.012, -0.001)
H18: at (-1.308, 0.032, -3.847); force (0.001, 0.001, 0.002)

# O=C(/C=C(/O)[C@@H]1CO1)CC1CC1

O1: at (0.286, 0.116, 1.064); force (0.026, 0.107, 0.048)
C2: at (0.204, 0.194, -0.152); force (-0.018, -0.022, -0.059)
C3: at (0.563, -0.902, -1.055); force (0.032, 0.053, 0.004)
C4: at (0.864, -2.140, -0.623); force (-0.192, 0.088, 0.166)
O5: at (1.216, -3.099, -1.495); force (-0.023, -0.030, 0.008)
C6: at (0.853, -2.586, 0.798); force (-2.991, 1.351, 2.717)
C7: at (2.086, -3.112, 1.386); force (-0.090, 0.143, 0.184)
O8: at (1.059, -4.005, 0.930); force (-0.077, 0.195, -0.107)
C9: at (-0.266, 1.466, -0.831); force (-0.001, -0.013, -0.027)
C10: at (-0.766, 2.504, 0.126); force (0.006, 0.030, 0.019)
C11: at (-1.676, 3.586, -0.380); force (0.003, -0.003, 0.011)
C12: at (-2.213, 2.500, 0.515); force (0.013, 0.001, 0.000)
H13: at (0.577, -0.717, -2.121); force (0.004, -0.002, 0.014)
H14: at (1.275, -3.921, -0.983); force (-0.006, -0.009, -0.012)
H15: at (-0.117, -2.026, 1.639); force (3.333, -1.880, -2.943)
H16: at (2.989, -3.120, 0.788); force (0.003, 0.012, -0.006)
H17: at (2.211, -3.076, 2.458); force (0.014, -0.009, 0.003)
H18: at (-1.043, 1.205, -1.555); force (-0.008, 0.005, -0.009)
H19: at (0.576, 1.843, -1.423); force (-0.005, -0.004, 0.008)
H20: at (-0.069, 2.779, 0.904); force (-0.009, -0.005, -0.011)
H21: at (-1.569, 4.576, 0.034); force (-0.003, -0.007, -0.004)
H22: at (-1.953, 3.558, -1.424); force (-0.003, 0.000, -0.003)
H23: at (-2.845, 1.748, 0.065); force (-0.006, -0.003, -0.001)
H24: at (-2.466, 2.757, 1.532); force (-0.004, 0.002, -0.004)

# OCCc1ccc(-c2cccs2)o1

O1: at (-2.742, -2.259, 1.305); force (-0.027, -0.013, -0.022)
C2: at (-2.822, -1.748, -0.011); force (-0.012, -0.017, 0.001)
C3: at (-1.613, -2.146, -0.855); force (0.013, -0.015, 0.033)
C4: at (-0.356, -1.577, -0.309); force (0.018, -0.001, -0.003)
C5: at (0.672, -2.090, 0.416); force (-0.018, -0.011, -0.006)
C6: at (1.558, -1.003, 0.698); force (0.007, 0.032, -0.009)
C7: at (1.001, 0.100, 0.126); force (0.022, -0.024, 0.028)
C8: at (1.394, 1.487, 0.050); force (-0.092, -0.069, -0.043)
C9: at (0.712, 2.522, -0.537); force (-2.353, -0.321, -1.210)
C10: at (1.398, 3.759, -0.426); force (-0.047, 0.078, -0.041)
C11: at (2.584, 3.642, 0.240); force (-0.021, 0.010, -0.019)
S12: at (2.876, 2.029, 0.736); force (0.002, -0.010, 0.002)
O13: at (-0.170, -0.234, -0.489); force (-0.026, -0.008, -0.012)
H14: at (-1.913, -1.959, 1.685); force (0.032, 0.011, 0.013)
H15: at (-2.919, -0.659, -0.003); force (-0.003, 0.018, 0.002)
H16: at (-3.728, -2.167, -0.444); force (0.002, -0.001, 0.004)
H17: at (-1.528, -3.232, -0.866); force (0.000, 0.011, 0.001)
H18: at (-1.759, -1.803, -1.880); force (-0.003, 0.007, -0.024)
H19: at (0.785, -3.121, 0.702); force (0.000, 0.007, 0.001)
H20: at (2.483, -1.033, 1.247); force (-0.003, -0.003, 0.001)
H21: at (-0.336, 2.375, -1.074); force (2.518, 0.345, 1.291)
H22: at (1.030, 4.693, -0.823); force (0.010, -0.021, 0.010)
H23: at (3.303, 4.412, 0.465); force (-0.018, -0.008, 0.000)

# CO/C(CCCl)=N/CC(C)(C)C

C1: at (0.693, -3.189, 0.223); force (0.018, -0.016, -0.001)
O2: at (1.772, -2.267, 0.095); force (0.004, 0.003, -0.005)
C3: at (1.447, -0.961, 0.252); force (-0.006, -0.022, 0.003)
C4: at (2.676, -0.121, 0.036); force (-0.021, 0.000, -0.005)
C5: at (3.178, -0.199, -1.393); force (0.026, 0.049, 0.000)
Cl6: at (1.980, 0.486, -2.531); force (0.006, -0.008, 0.000)
N7: at (0.265, -0.623, 0.539); force (0.005, 0.008, 0.013)
C8: at (-0.101, 0.775, 0.673); force (-0.002, -0.022, -0.008)
C9: at (-1.564, 1.004, 0.279); force (0.077, 0.063, -0.086)
C10: at (-1.870, 2.489, 0.453); force (1.375, 1.241, -1.340)
C11: at (-2.483, 0.181, 1.177); force (-0.001, 0.025, 0.025)
C12: at (-1.769, 0.606, -1.179); force (0.020, -0.020, -0.034)
H13: at (1.130, -4.169, 0.061); force (-0.013, 0.017, 0.003)
H14: at (-0.075, -2.982, -0.519); force (-0.006, 0.005, 0.002)
H15: at (0.249, -3.123, 1.214); force (-0.001, 0.002, -0.003)
H16: at (2.490, 0.913, 0.313); force (-0.002, -0.001, -0.001)
H17: at (3.462, -0.512, 0.685); force (0.010, 0.001, 0.012)
H18: at (4.090, 0.377, -1.520); force (-0.021, -0.019, 0.003)
H19: at (3.345, -1.227, -1.695); force (0.000, -0.018, -0.006)
H20: at (0.524, 1.431, 0.059); force (-0.012, 0.010, -0.003)
H21: at (0.024, 1.071, 1.720); force (0.006, 0.004, 0.006)
H22: at (-1.158, 3.160, -0.244); force (-1.558, -1.444, 1.521)
H23: at (-2.904, 2.699, 0.179); force (0.057, 0.062, -0.063)
H24: at (-1.725, 2.800, 1.489); force (0.065, 0.057, -0.051)
H25: at (-2.258, -0.881, 1.086); force (0.005, 0.017, -0.008)
H26: at (-3.527, 0.341, 0.902); force (-0.008, 0.003, -0.002)
H27: at (-2.361, 0.467, 2.223); force (-0.003, -0.003, 0.001)
H28: at (-2.806, 0.772, -1.477); force (-0.001, 0.006, 0.000)
H29: at (-1.125, 1.192, -1.837); force (-0.016, -0.012, 0.023)
H30: at (-1.533, -0.448, -1.328); force (-0.007, 0.012, 0.006)